Bonds broken and formed (calculated, gas phase, 298.15 K, bond dissociation enthalpies in kcal/mol, machine-learned potential, ±0.5 kcal/mol):

COC1CCCC(Br)O1 + hydrogen peroxide (OO) → OC1CCCC(Br)O1 + methyl hydroperoxide (COO); broken C-O in COC1CCCC(Br)O1 91.2, O-O in hydrogen peroxide (OO) 50.1; formed C-O in OC1CCCC(Br)O1 100.2, O-O in methyl hydroperoxide (COO) 44.1; ΔH 141.3 - 144.3 = -3.0 kcal/mol

CC(C)CC(O)(C#N)CC#N + methane (C) → acetonitrile (CC#N) + CC(C)CC(O)CC#N; broken C-C in CC(C)CC(O)(C#N)CC#N 109.3, C-H in methane (C) 104.7; formed C-C in acetonitrile (CC#N) 122.3, C-H in CC(C)CC(O)CC#N 95.0; ΔH 214.0 - 217.3 = -3.3 kcal/mol